## Vibrations (calculated, gas phase, harmonic)

### C1C[C@H]2[C@H](O1)O[C@H]1CC[C@H]21, C8H12O2

Frequencies (harmonic, cm-1): 103, 156, 224, 271, 331, 424, 444, 491, 564, 629, 658, 683, 791, 825, 836, 884, 915, 936, 945, 986, 1009, 1044, 1070, 1097, 1108, 1123, 1146, 1160, 1188, 1203, 1206, 1220, 1238, 1241, 1245, 1254, 1298, 1319, 1357, 1393, 1395, 1425, 1441, 1457, 1491, 1505, 1507, 1528, 2936, 3005, 3026, 3049, 3057, 3070, 3083, 3086, 3111, 3134, 3147, 3158
Zero-point energy: 121.0 kcal/mol
Entropy at 298.15 K (vibrations below 60 cm^-1 counted as 60): 363.4 J/(mol K)
Rotational constants (GHz): 3.267, 1.025, 0.831

### C1C[C@H]2[C@H](O1)O[C@@H]1CC[C@@H]21, C8H12O2

Frequencies (harmonic, cm-1): 126, 178, 204, 292, 364, 368, 460, 471, 580, 632, 666, 721, 769, 817, 827, 864, 904, 925, 945, 970, 998, 1047, 1077, 1092, 1123, 1134, 1149, 1187, 1202, 1210, 1214, 1229, 1239, 1246, 1249, 1275, 1299, 1321, 1358, 1393, 1438, 1452, 1471, 1494, 1504, 1509, 1518, 1527, 2899, 2975, 3028, 3054, 3063, 3075, 3085, 3088, 3117, 3137, 3150, 3161
Zero-point energy: 121.3 kcal/mol
Entropy at 298.15 K (vibrations below 60 cm^-1 counted as 60): 361.0 J/(mol K)
Rotational constants (GHz): 3.255, 1.015, 0.829